**Enthalpies of isomers (calculated, gas phase, 298.15 K)**

C4H5FN2O2S (±1.9 kJ/mol)

isomer	enthalpy above the lowest of these (kJ/mol)
NS(=O)(=O)c1ccc(F)[nH]1	0.0
COc1noc(SCF)n1	117.1

C15H13NO3 (±3 kJ/mol)

isomer	enthalpy above the lowest of these (kJ/mol)
CC(=O)c1ccc2nc3c(cc2c1)[C@@H](C(C)=O)CO3	0.0
O=CN(C(=O)c1cccc2c1CCC2)c1ccoc1	56.4
O=Cc1cccc(/C=N/O)c1OCc1ccccc1	233.5
C#CCOc1ncc2cccc(C(C)=O)c2c1OC	276.0

C14H18FNO3S (±1.3 kJ/mol)

isomer	enthalpy above the lowest of these (kJ/mol)
CS(=O)(=O)[C@@H]1NCCc2ccc3c(c21)CCO[C@H](F)C3	0.0
CS(=O)(=O)[C@@H]1NCCc2ccc3c(c21)CCO[C@@H](F)C3	1.1

C9H11F3O3 (±1 kJ/mol)

isomer	enthalpy above the lowest of these (kJ/mol)
O=C[C@@H]1CO[C@@H]2OCC[C@@H]2[C@H]1C(F)(F)F	0.0
O=C[C@@H]1CO[C@@H]2OCC[C@H]2[C@H]1C(F)(F)F	28.5
O=C[C@@H]1CO[C@@H]2OCC[C@H]2[C@@H]1C(F)(F)F	33.8
O=C[C@@H]1CO[C@H]2OCC[C@@H]2[C@@H]1C(F)(F)F	42.9